## Effects of one substituent, calculated (gas phase, 298.15 K, machine-learned potential, ±0.02 eV)

### Bond dissociation enthalpy

substituent: molecule, product, bond dissociation enthalpy (eV)
- acetyl: CC(=O)c1cccc(NCCO)c1, CC(=O)c1[c]ccc(NCCO)c1 + [H], 4.883
- methylthio: CSc1cccc(NCCO)c1, CSc1[c]ccc(NCCO)c1 + [H], 4.908
- aminomethyl: NCc1cccc(NCCO)c1, NCc1[c]ccc(NCCO)c1 + [H], 4.929
- methoxy: COc1cccc(NCCO)c1, COc1[c]ccc(NCCO)c1 + [H], 4.931
- mercapto: OCCNc1cccc(S)c1, OCCNc1cc[c]c(S)c1 + [H], 4.939
- amino: Nc1cccc(NCCO)c1, Nc1[c]ccc(NCCO)c1 + [H], 4.956
- hydroxy: OCCNc1cccc(O)c1, OCCNc1cc[c]c(O)c1 + [H], 4.960
- methoxycarbonyl: COC(=O)c1cccc(NCCO)c1, COC(=O)c1[c]ccc(NCCO)c1 + [H], 4.961
- trifluoromethyl: OCCNc1cccc(C(F)(F)F)c1, OCCNc1cc[c]c(C(F)(F)F)c1 + [H], 4.992
- methylsulfonyl: CS(=O)(=O)c1cccc(NCCO)c1, CS(=O)(=O)c1[c]ccc(NCCO)c1 + [H], 5.005
- cyano: N#Cc1cccc(NCCO)c1, N#Cc1[c]ccc(NCCO)c1 + [H], 5.008
- nitro: O=[N+]([O-])c1cccc(NCCO)c1, O=[N+]([O-])c1[c]ccc(NCCO)c1 + [H], 5.049

- tert-butyl: CC(C)(C)c1cccc(C(=O)OC[N+](=O)[O-])c1, CC(C)(C)c1c[c]cc(C(=O)OC[N+](=O)[O-])c1 + [H], 4.895
- amino: Nc1cccc(C(=O)OC[N+](=O)[O-])c1, Nc1c[c]cc(C(=O)OC[N+](=O)[O-])c1 + [H], 4.901
- ethyl: CCc1cccc(C(=O)OC[N+](=O)[O-])c1, CCc1c[c]cc(C(=O)OC[N+](=O)[O-])c1 + [H], 4.903
- cyclopropyl: O=C(OC[N+](=O)[O-])c1cccc(C2CC2)c1, O=C(OC[N+](=O)[O-])c1c[c]cc(C2CC2)c1 + [H], 4.904
- acetamido: CC(=O)Nc1cccc(C(=O)OC[N+](=O)[O-])c1, CC(=O)Nc1c[c]cc(C(=O)OC[N+](=O)[O-])c1 + [H], 4.905
- mercapto: O=C(OC[N+](=O)[O-])c1cccc(S)c1, O=C(OC[N+](=O)[O-])c1c[c]cc(S)c1 + [H], 4.913
- bromo: O=C(OC[N+](=O)[O-])c1cccc(Br)c1, O=C(OC[N+](=O)[O-])c1c[c]cc(Br)c1 + [H], 4.920
- ethynyl: C#Cc1cccc(C(=O)OC[N+](=O)[O-])c1, C#Cc1c[c]cc(C(=O)OC[N+](=O)[O-])c1 + [H], 4.923
- chloro: O=C(OC[N+](=O)[O-])c1cccc(Cl)c1, O=C(OC[N+](=O)[O-])c1c[c]cc(Cl)c1 + [H], 4.923
- carboxy: O=C(O)c1cccc(C(=O)OC[N+](=O)[O-])c1, O=C(O)c1c[c]cc(C(=O)OC[N+](=O)[O-])c1 + [H], 4.931
- cyano: N#Cc1cccc(C(=O)OC[N+](=O)[O-])c1, N#Cc1c[c]cc(C(=O)OC[N+](=O)[O-])c1 + [H], 4.944
- nitro: O=C(OC[N+](=O)[O-])c1cccc([N+](=O)[O-])c1, O=C(OC[N+](=O)[O-])c1c[c]cc([N+](=O)[O-])c1 + [H], 4.949

### Proton affinity

substituent: molecule, product, proton affinity (eV)
- ethynyl: C#CCOC(=O)C(N)CO, C#CCOC(=[OH+])C(N)CO, 9.125
- carbamoyl: NC(=O)COC(=O)C(N)CO, NC(=O)COC(=[OH+])C(N)CO, 9.127
- methylthio: CSCOC(=O)C(N)CO, CSCOC(=[OH+])C(N)CO, 9.140
- H: COC(=O)C(N)CO, COC(=[OH+])C(N)CO, 9.155
- methoxycarbonyl: COC(=O)COC(=O)C(N)CO, COC(=O)COC(=[OH+])C(N)CO, 9.214
- vinyl: C=CCOC(=O)C(N)CO, C=CCOC(=[OH+])C(N)CO, 9.244
- methoxy: COCOC(=O)C(N)CO, COCOC(=[OH+])C(N)CO, 9.258
- ethyl: CCCOC(=O)C(N)CO, CCCOC(=[OH+])C(N)CO, 9.282
- phenyl: NC(CO)C(=O)OCc1ccccc1, NC(CO)C(=[OH+])OCc1ccccc1, 9.285
- isopropyl: CC(C)COC(=O)C(N)CO, CC(C)COC(=[OH+])C(N)CO, 9.293
- tert-butyl: CC(C)(C)COC(=O)C(N)CO, CC(C)(C)COC(=[OH+])C(N)CO, 9.301
- benzyl: NC(CO)C(=O)OCCc1ccccc1, NC(CO)C(=[OH+])OCCc1ccccc1, 9.415